# Bond lengths and angles, calculated (gas phase, atoms numbered as in the SMILES, hydrogens last)

## CC(=O)NC[C@@H](F)C(N)=O

| bond | length (Å) |
| --- | --- |
| C1-C2 | 1.508 |
| C2=O3 | 1.219 |
| C2-N4 | 1.364 |
| N4-C5 | 1.441 |
| C5-C6 | 1.522 |
| C6-F7 | 1.391 |
| C6-C8 | 1.521 |
| C8-N9 | 1.345 |
| C8=O10 | 1.220 |

| angle | value (degrees) |
| --- | --- |
| C1-C2-O3 | 122.2 |
| C1-C2-N4 | 115.2 |
| O3-C2-N4 | 122.5 |
| C2-N4-C5 | 120.2 |
| N4-C5-C6 | 111.2 |
| C5-C6-F7 | 109.0 |
| C5-C6-C8 | 111.7 |
| F7-C6-C8 | 109.6 |
| C6-C8-N9 | 115.4 |
| C6-C8-O10 | 120.5 |
| N9-C8-O10 | 124.0 |

## CSc1cccc(O)c1OC#N

| bond | length (Å) |
| --- | --- |
| C1-S2 | 1.809 |
| S2-C3 | 1.768 |
| C3:C4 | 1.395 |
| C4:C5 | 1.390 |
| C5:C6 | 1.388 |
| C6:C7 | 1.389 |
| C7-O8 | 1.353 |
| C7:C9 | 1.391 |
| C9-O10 | 1.415 |
| O10-C11 | 1.298 |
| C11#N12 | 1.159 |
| C9:C3 | 1.391 |

| angle | value (degrees) |
| --- | --- |
| C1-S2-C3 | 100.2 |
| S2-C3-C4 | 121.3 |
| S2-C3-C9 | 121.0 |
| C4-C3-C9 | 117.6 |
| C3-C4-C5 | 120.4 |
| C4-C5-C6 | 121.0 |
| C5-C6-C7 | 119.7 |
| C6-C7-O8 | 119.3 |
| C6-C7-C9 | 118.6 |
| O8-C7-C9 | 122.1 |
| C7-C9-O10 | 114.9 |
| C7-C9-C3 | 122.7 |
| O10-C9-C3 | 122.3 |
| C9-O10-C11 | 115.2 |

## COC/C(Cc1ccc(N)cc1)=N/O

| bond | length (Å) |
| --- | --- |
| C1-O2 | 1.413 |
| O2-C3 | 1.413 |
| C3-C4 | 1.504 |
| C4-C5 | 1.502 |
| C5-C6 | 1.510 |
| C6:C7 | 1.392 |
| C7:C8 | 1.390 |
| C8:C9 | 1.394 |
| C9-N10 | 1.399 |
| C9:C11 | 1.397 |
| C11:C12 | 1.387 |
| C4=N13 | 1.278 |
| N13-O14 | 1.409 |
| C12:C6 | 1.396 |

| angle | value (degrees) |
| --- | --- |
| C1-O2-C3 | 112.0 |
| O2-C3-C4 | 112.1 |
| C3-C4-C5 | 118.1 |
| C3-C4-N13 | 115.6 |
| C5-C4-N13 | 126.4 |
| C4-C5-C6 | 110.5 |
| C5-C6-C7 | 121.4 |
| C5-C6-C12 | 120.5 |
| C7-C6-C12 | 118.1 |
| C6-C7-C8 | 121.2 |
| C7-C8-C9 | 120.4 |
| C8-C9-N10 | 120.8 |
| C8-C9-C11 | 118.6 |
| N10-C9-C11 | 120.5 |

## COC/C(Cc1ccc(N)cc1)=N\O

| bond | length (Å) |
| --- | --- |
| C1-O2 | 1.409 |
| O2-C3 | 1.410 |
| C3-C4 | 1.500 |
| C4-C5 | 1.500 |
| C5-C6 | 1.511 |
| C6:C7 | 1.392 |
| C7:C8 | 1.390 |
| C8:C9 | 1.395 |
| C9-N10 | 1.399 |
| C9:C11 | 1.396 |
| C11:C12 | 1.387 |
| C4=N13 | 1.278 |
| N13-O14 | 1.412 |
| C12:C6 | 1.395 |

| angle | value (degrees) |
| --- | --- |
| C1-O2-C3 | 111.1 |
| O2-C3-C4 | 108.7 |
| C3-C4-C5 | 119.2 |
| C3-C4-N13 | 123.7 |
| C5-C4-N13 | 116.9 |
| C4-C5-C6 | 110.5 |
| C5-C6-C7 | 121.7 |
| C5-C6-C12 | 120.2 |
| C7-C6-C12 | 118.0 |
| C6-C7-C8 | 121.2 |
| C7-C8-C9 | 120.5 |
| C8-C9-N10 | 120.7 |
| C8-C9-C11 | 118.6 |
| N10-C9-C11 | 120.6 |

## CN[C@@H]1CC[C@@](N)(/C=N/[C@]2(N)CC[C@@H](N)C[C@H](C(F)F)CC2)C1

| bond | length (Å) |
| --- | --- |
| C1-N2 | 1.457 |
| N2-C3 | 1.465 |
| C3-C4 | 1.549 |
| C4-C5 | 1.535 |
| C5-C6 | 1.536 |
| C6-N7 | 1.469 |
| C6-C8 | 1.503 |
| C8=N9 | 1.265 |
| N9-C10 | 1.479 |
| C10-N11 | 1.450 |
| C10-C12 | 1.537 |
| C12-C13 | 1.534 |
| C13-C14 | 1.530 |
| C14-N15 | 1.464 |
| C14-C16 | 1.538 |
| C16-C17 | 1.535 |
| C17-C18 | 1.510 |
| C18-F19 | 1.363 |
| C18-F20 | 1.364 |
| C17-C21 | 1.532 |
| C21-C22 | 1.523 |
| C6-C23 | 1.531 |
| C23-C3 | 1.534 |
| C22-C10 | 1.531 |

| angle | value (degrees) |
| --- | --- |
| C1-N2-C3 | 112.3 |
| N2-C3-C4 | 110.0 |
| N2-C3-C23 | 110.4 |
| C4-C3-C23 | 105.0 |
| C3-C4-C5 | 105.9 |
| C4-C5-C6 | 104.1 |
| C5-C6-N7 | 108.9 |
| C5-C6-C8 | 111.0 |
| C5-C6-C23 | 101.0 |
| N7-C6-C8 | 107.0 |
| N7-C6-C23 | 114.1 |
| C8-C6-C23 | 114.7 |
| C6-C8-N9 | 122.6 |
| C8-N9-C10 | 120.3 |